Calculated conformers (gas phase, atoms numbered as in the SMILES, hydrogens last, ±0.4 kJ/mol)

**C#CCc1ccc(CCO)[nH]1**

conformer  shape                                                                                                         relative energy (kJ/mol)
1          C2-C3-C4-C5 -144°; C6-C7-C8-C9 127°; C7-C8-C9-O10 68°; C8-C9-O10-H21 -174°; hydrogen bond N11-H···O10 2.22 Å  0.0
2          C2-C3-C4-C5 155°; C6-C7-C8-C9 130°; C7-C8-C9-O10 68°; C8-C9-O10-H21 -176°; hydrogen bond N11-H···O10 2.25 Å   0.7
3          C2-C3-C4-C5 148°; C6-C7-C8-C9 -97°; C7-C8-C9-O10 -59°; C8-C9-O10-H21 72°                                      1.6
4          C2-C3-C4-C5 -154°; C6-C7-C8-C9 -91°; C7-C8-C9-O10 61°; C8-C9-O10-H21 -51°                                     1.8

**CC(=O)O[C@@H]1CCC[C@@H](S)N1**

conformer  shape                                                                                           relative energy (kJ/mol)
1          C1-C2-O4-C5 -178°; C2-O4-C5-C6 -83°; C8-C9-S10-H23 -179°; O4 on C5 axial; S10 on C9 equatorial  0.0
2          C1-C2-O4-C5 -178°; C2-O4-C5-C6 -84°; C8-C9-S10-H23 43°; O4 on C5 axial; S10 on C9 equatorial    5.6
3          C1-C2-O4-C5 -179°; C2-O4-C5-C6 -85°; C8-C9-S10-H23 -28°; O4 on C5 axial; S10 on C9 equatorial   6.7
4          C1-C2-O4-C5 -179°; C2-O4-C5-C6 -78°; C8-C9-S10-H23 58°                                          7.2

**CC(=O)O[C@@H]1CCC[C@H](S)N1**

conformer  shape                                                                                                                       relative energy (kJ/mol)
1          C1-C2-O4-C5 -175°; C2-O4-C5-C6 -177°; C8-C9-S10-H23 167°; O4 on C5 axial; S10 on C9 axial; hydrogen bond N11-H···O3 2.27 Å  0.0
2          C1-C2-O4-C5 -178°; C2-O4-C5-C6 -83°; C8-C9-S10-H23 81°; O4 on C5 axial; S10 on C9 axial                                     8.6
3          C1-C2-O4-C5 180°; C2-O4-C5-C6 -168°; C8-C9-S10-H23 -64°; O4 on C5 equatorial; S10 on C9 equatorial                          9.5
4          C1-C2-O4-C5 -178°; C2-O4-C5-C6 -83°; C8-C9-S10-H23 180°; O4 on C5 axial; S10 on C9 axial                                    15.1
5          C1-C2-O4-C5 -180°; C2-O4-C5-C6 -82°; C8-C9-S10-H23 -64°; O4 on C5 equatorial; S10 on C9 equatorial                          15.9

**CC#C/C=C/C=C\C=C/SC**

conformer  shape                                                      relative energy (kJ/mol)
1          C4-C5-C6-C7 -180°; C6-C7-C8-C9 -175°; C8-C9-S10-C11 -163°  0.0
2          C4-C5-C6-C7 -179°; C6-C7-C8-C9 -175°; C8-C9-S10-C11 -160°  0.0
3          C4-C5-C6-C7 -180°; C6-C7-C8-C9 -180°; C8-C9-S10-C11 -179°  0.2
4          C4-C5-C6-C7 180°; C6-C7-C8-C9 -180°; C8-C9-S10-C11 -180°   0.3

**CC#C/C=C/C=C\C=C\SC**

conformer  shape                                                     relative energy (kJ/mol)
1          C4-C5-C6-C7 -180°; C6-C7-C8-C9 -180°; C8-C9-S10-C11 153°  0.0
2          C4-C5-C6-C7 180°; C6-C7-C8-C9 -180°; C8-C9-S10-C11 153°   0.1
3          C4-C5-C6-C7 -180°; C6-C7-C8-C9 180°; C8-C9-S10-C11 -180°  0.6
4          C4-C5-C6-C7 -173°; C6-C7-C8-C9 39°; C8-C9-S10-C11 166°    14.2

**CNc1nncc(OC)n1**

conformer  shape                                relative energy (kJ/mol)
1          C1-N2-C3-N4 -7°; C6-C7-O8-C9 -180°   0.0
2          C1-N2-C3-N4 169°; C6-C7-O8-C9 -179°  1.5
3          C1-N2-C3-N4 172°; C6-C7-O8-C9 1°     16.5
4          C1-N2-C3-N4 -5°; C6-C7-O8-C9 -1°     17.1